## Calculated conformers (gas phase, atoms numbered as in the SMILES, hydrogens last, ±0.004 eV)

### C=C(C)[SiH2]OCOc1ccccc1

conformer  shape                                                                                       relative energy (eV)
1          C1-C2-Si4-O5 121°; C2-Si4-O5-C6 -79°; Si4-O5-C6-O7 56°; O5-C6-O7-C8 69°; C6-O7-C8-C9 2°     0.000
2          C1-C2-Si4-O5 117°; C2-Si4-O5-C6 -51°; Si4-O5-C6-O7 -51°; O5-C6-O7-C8 -73°; C6-O7-C8-C9 8°   0.039
3          C1-C2-Si4-O5 98°; C2-Si4-O5-C6 44°; Si4-O5-C6-O7 48°; O5-C6-O7-C8 74°; C6-O7-C8-C9 -10°     0.049
4          C1-C2-Si4-O5 -126°; C2-Si4-O5-C6 173°; Si4-O5-C6-O7 47°; O5-C6-O7-C8 72°; C6-O7-C8-C9 174°  0.056

### C=C(C)[SiH2]OCc1ccccc1

conformer  shape                                                                         relative energy (eV)
1          C1-C2-Si4-O5 121°; C2-Si4-O5-C6 -56°; Si4-O5-C6-C7 90°; O5-C6-C7-C8 -119°     0.000
2          C1-C2-Si4-O5 119°; C2-Si4-O5-C6 -51°; Si4-O5-C6-C7 -64°; O5-C6-C7-C8 115°     0.027
3          C1-C2-Si4-O5 -126°; C2-Si4-O5-C6 53°; Si4-O5-C6-C7 -145°; O5-C6-C7-C8 -1°     0.044
4          C1-C2-Si4-O5 123°; C2-Si4-O5-C6 -56°; Si4-O5-C6-C7 171°; O5-C6-C7-C8 25°      0.053
5          C1-C2-Si4-O5 -126°; C2-Si4-O5-C6 -167°; Si4-O5-C6-C7 175°; O5-C6-C7-C8 -155°  0.072

### C=C(C)[SiH2]OCc1ccco1

conformer  shape                                                                      relative energy (eV)
1          C1-C2-Si4-O5 -129°; C2-Si4-O5-C6 65°; Si4-O5-C6-C7 -83°; O5-C6-C7-C8 110°  0.000
2          C1-C2-Si4-O5 121°; C2-Si4-O5-C6 -55°; Si4-O5-C6-C7 -53°; O5-C6-C7-C8 108°  0.011
3          C1-C2-Si4-O5 8°; C2-Si4-O5-C6 93°; Si4-O5-C6-C7 -62°; O5-C6-C7-C8 101°     0.029
4          C1-C2-Si4-O5 -126°; C2-Si4-O5-C6 52°; Si4-O5-C6-C7 -132°; O5-C6-C7-C8 1°   0.052
5          C1-C2-Si4-O5 123°; C2-Si4-O5-C6 175°; Si4-O5-C6-C7 174°; O5-C6-C7-C8 -1°   0.085

### C=CCCO[SiH2]C(F)(F)F

conformer  shape                                                                                         relative energy (eV)
1          C1-C2-C3-C4 113°; C2-C3-C4-O5 175°; C3-C4-O5-Si6 111°; C4-O5-Si6-C7 -65°; O5-Si6-C7-F8 61°    0.000
2          C1-C2-C3-C4 118°; C2-C3-C4-O5 64°; C3-C4-O5-Si6 -158°; C4-O5-Si6-C7 -70°; O5-Si6-C7-F8 -60°   0.001
3          C1-C2-C3-C4 111°; C2-C3-C4-O5 178°; C3-C4-O5-Si6 -113°; C4-O5-Si6-C7 64°; O5-Si6-C7-F8 -61°   0.004
4          C1-C2-C3-C4 -115°; C2-C3-C4-O5 66°; C3-C4-O5-Si6 -134°; C4-O5-Si6-C7 72°; O5-Si6-C7-F8 -176°  0.006
5          C1-C2-C3-C4 114°; C2-C3-C4-O5 178°; C3-C4-O5-Si6 -168°; C4-O5-Si6-C7 -66°; O5-Si6-C7-F8 -58°  0.011

### C=CCCO[SiH2]C1CC1

conformer  shape                                                                                          relative energy (eV)
1          C1-C2-C3-C4 121°; C2-C3-C4-O5 63°; C3-C4-O5-Si6 -172°; C4-O5-Si6-C7 58°; O5-Si6-C7-C8 -87°     0.000
2          C1-C2-C3-C4 121°; C2-C3-C4-O5 62°; C3-C4-O5-Si6 -177°; C4-O5-Si6-C7 -60°; O5-Si6-C7-C8 153°    0.001
3          C1-C2-C3-C4 115°; C2-C3-C4-O5 175°; C3-C4-O5-Si6 178°; C4-O5-Si6-C7 -62°; O5-Si6-C7-C8 85°     0.008
4          C1-C2-C3-C4 120°; C2-C3-C4-O5 62°; C3-C4-O5-Si6 -178°; C4-O5-Si6-C7 -176°; O5-Si6-C7-C8 -152°  0.017
5          C1-C2-C3-C4 -115°; C2-C3-C4-O5 -176°; C3-C4-O5-Si6 -180°; C4-O5-Si6-C7 178°; O5-Si6-C7-C8 84°  0.026

### C=CCCO[SiH2]C=O

conformer  shape                                                                                           relative energy (eV)
1          C1-C2-C3-C4 114°; C2-C3-C4-O5 176°; C3-C4-O5-Si6 122°; C4-O5-Si6-C7 -60°; O5-Si6-C7-O8 5°       0.000
2          C1-C2-C3-C4 118°; C2-C3-C4-O5 63°; C3-C4-O5-Si6 -154°; C4-O5-Si6-C7 -62°; O5-Si6-C7-O8 6°       0.007
3          C1-C2-C3-C4 -114°; C2-C3-C4-O5 -177°; C3-C4-O5-Si6 -173°; C4-O5-Si6-C7 -63°; O5-Si6-C7-O8 6°    0.009
4          C1-C2-C3-C4 120°; C2-C3-C4-O5 64°; C3-C4-O5-Si6 -177°; C4-O5-Si6-C7 -179°; O5-Si6-C7-O8 179°    0.030
5          C1-C2-C3-C4 -115°; C2-C3-C4-O5 -176°; C3-C4-O5-Si6 -179°; C4-O5-Si6-C7 178°; O5-Si6-C7-O8 179°  0.033